## Electron affinities of radicals, computed (gas phase, 298.15 K, ±0.02 eV)

{"radical": "CC#C[C]1C(=O)OCC1C(N)=O", "anion": "CC#C[C-]1C(=O)OCC1C(N)=O", "electron_affinity_ev": 2.348}
{"radical": "CC#CC1[C](C(N)=O)COC1=O", "anion": "CC#CC1C(=O)OC[C-]1C(N)=O", "electron_affinity_ev": 2.111}
{"radical": "CC#CC1C(=O)OCC1C([NH])=O", "anion": "CC#CC1C(=O)OCC1C([NH-])=O", "electron_affinity_ev": 3.544}
{"radical": "[NH]CCC(=O)C=C(O)c1ccco1", "anion": "[NH-]CCC(=O)C=C(O)c1ccco1", "electron_affinity_ev": 1.192}
{"radical": "NC[CH]C(=O)C=C(O)c1ccco1", "anion": "NC[CH-]C(=O)C=C(O)c1ccco1", "electron_affinity_ev": 2.463}
{"radical": "NCCC(=O)C=C([O])c1ccco1", "anion": "NCCC(=O)C=C([O-])c1ccco1", "electron_affinity_ev": 3.107}
{"radical": "[CH2]C(=O)COC(=O)C=CBr", "anion": "[CH2-]C(=O)COC(=O)C=CBr", "electron_affinity_ev": 2.266}
{"radical": "CC(=O)[CH]OC(=O)C=CBr", "anion": "CC(=O)[CH-]OC(=O)C=CBr", "electron_affinity_ev": 2.184}
{"radical": "O=C([CH]O)c1cccc(C2CC2)c1", "anion": "O=C([CH-]O)c1cccc(C2CC2)c1", "electron_affinity_ev": 1.747}
{"radical": "[O]CC(=O)c1cccc(C2CC2)c1", "anion": "O=C(C[O-])c1cccc(C2CC2)c1", "electron_affinity_ev": 2.505}